# Reaction enthalpies from bond strengths, calculated (gas phase, 298.15 K, bond dissociation enthalpies in kJ/mol, ±2 kJ/mol)

CC(=O)N1CCOC(C(F)(F)F)C1 + Br (hydrogen bromide) -> CC(=O)Br + FC(F)(F)C1CNCCO1; broken C-N in CC(=O)N1CCOC(C(F)(F)F)C1 378.9, Br-H in Br (hydrogen bromide) 364.7; formed C-Br in CC(=O)Br 290.0, N-H in FC(F)(F)C1CNCCO1 400.5; ΔH 743.6 - 690.5 = 53.1 kJ/mol